# Electron affinities of radicals (calculated, isolated molecules, 298.15 K, ±0.02 eV)

{"radical": "[CH2]C(=O)CSCC1CC1", "anion": "[CH2-]C(=O)CSCC1CC1", "electron_affinity_ev": 2.113}
{"radical": "CC(=O)[CH]SCC1CC1", "anion": "CC(=O)[CH-]SCC1CC1", "electron_affinity_ev": 1.893}
{"radical": "CP(COCC1C[N]CNC1)c1cnsc1", "anion": "CP(COCC1C[N-]CNC1)c1cnsc1", "electron_affinity_ev": 1.660}
{"radical": "CC=N[CH]C(=O)O", "anion": "CC=N[CH-]C(=O)O", "electron_affinity_ev": 1.977}
{"radical": "CC=NCC([O])=O", "anion": "CC=NCC(=O)[O-]", "electron_affinity_ev": 3.552}